A molecule relaxed and distorted: calculated positions (bohr); atoms in the order of the SMILES, hydrogens last

# C#CCN(C=O)Cc1ccc(C(F)(F)F)cc1

0.0563 hartree higher:
atom x y z
C1 -7.334 -0.640 3.915
C2 -5.377 0.599 3.714
C3 -3.218 1.854 3.374
N4 -2.940 2.875 0.916
C5 -2.606 5.594 0.495
O6 -2.145 6.502 -1.578
C7 -2.857 1.213 -1.312
C8 -0.293 -0.068 -1.374
C9 1.848 1.297 -1.997
C10 4.343 0.055 -2.123
C11 4.434 -2.477 -1.508
C12 6.798 -3.829 -1.491
F13 6.705 -6.314 -1.968
F14 8.393 -2.850 -3.113
F15 8.005 -3.611 0.789
C16 2.111 -3.834 -0.795
C17 -0.159 -2.738 -0.854
H18 -9.200 -1.669 4.028
H19 -1.509 0.762 3.844
H20 -3.075 3.555 4.822
H21 -2.708 6.810 2.257
H22 -3.014 2.343 -2.994
H23 -4.339 -0.254 -1.015
H24 1.914 3.303 -2.377
H25 5.869 1.184 -2.631
H26 2.286 -5.936 -0.531
H27 -1.817 -3.756 -0.309

Relaxed:
atom x y z
C1 -7.435 -0.662 3.930
C2 -5.513 0.536 3.697
C3 -3.160 1.957 3.359
N4 -2.931 3.006 0.842
C5 -2.597 5.523 0.476
O6 -2.178 6.510 -1.552
C7 -2.793 1.271 -1.284
C8 -0.291 -0.085 -1.381
C9 1.900 1.257 -1.989
C10 4.220 0.046 -2.046
C11 4.365 -2.524 -1.492
C12 6.888 -3.813 -1.471
F13 6.700 -6.279 -1.985
F14 8.476 -2.809 -3.160
F15 8.013 -3.621 0.792
C16 2.202 -3.877 -0.881
C17 -0.120 -2.648 -0.827
H18 -9.139 -1.697 4.150
H19 -1.558 0.712 3.751
H20 -3.081 3.507 4.711
H21 -2.756 6.607 2.241
H22 -3.070 2.404 -2.977
H23 -4.338 -0.081 -1.120
H24 1.762 3.249 -2.429
H25 5.913 1.077 -2.538
H26 2.330 -5.871 -0.461
H27 -1.813 -3.696 -0.355